# Heats of reaction (calculated, isolated molecules, 298.15 K, ±0.7 kcal/mol)

reaction: type, reaction enthalpy (kcal/mol)
- COC1CCN(Br)CC1 + ClCl -> ClCOC1CCN(Br)CC1 + Cl: chlorination of a saturated carbon, -32.3
- CSC=C(O)CCC#N + Br -> CSCC(O)(Br)CCC#N: addition of hydrogen bromide to the C=C bond, -12.3
- C#Cc1cccc(C=CCOC(C)=O)c1 + [H][H] -> C#Cc1cccc(CCCOC(C)=O)c1: hydrogenation of the C=C bond, -27.9
- C(=Cc1ccccc1)Cc1ccccc1 + [H][H] -> c1ccc(CCCc2ccccc2)cc1: hydrogenation of the C=C bond, -26.9
- CC(=O)c1cccc(C=Cc2ccncc2)c1 + C#N -> CC(O)(C#N)c1cccc(C=Cc2ccncc2)c1: addition of hydrogen cyanide to the carbonyl group, -8.1
- C=CC(CC(=O)O)OC=N + O -> CC(O)C(CC(=O)O)OC=N: addition of water to the C=C bond, -13.8